# Enthalpies of homolysis (computed, gas phase, 298.15 K, ±0.5 kcal/mol)

## CC(=O)ON1CC(Cc2ccccc2)CC1=O

bond,radicals formed,enthalpy of homolysis (kcal/mol)
C-H,CC(=O)ON1CC(Cc2cc[c]cc2)CC1=O + [H] (hydrogen atom),112.9
C-H,CC(=O)ON1CC(Cc2c[c]ccc2)CC1=O + [H] (hydrogen atom),112.6
C-H,CC(=O)ON1CC(Cc2[c]cccc2)CC1=O + [H] (hydrogen atom),112.3
C-C,[CH2]C1CC(=O)N(OC(C)=O)C1 + [c]1ccccc1 (phenyl radical),103.3
C-H,[CH2]C(=O)ON1CC(Cc2ccccc2)CC1=O + [H] (hydrogen atom),99.8
C-H,CC(=O)ON1C[C](Cc2ccccc2)CC1=O + [H] (hydrogen atom),96.8
C-C,[CH3] (methyl radical) + O=[C]ON1CC(Cc2ccccc2)CC1=O,95.9
C-H,CC(=O)ON1CC(Cc2ccccc2)[CH]C1=O + [H] (hydrogen atom),95.0
C-H,CC(=O)ON1[CH]C(Cc2ccccc2)CC1=O + [H] (hydrogen atom),94.6
C-H,CC(=O)ON1CC([CH]c2ccccc2)CC1=O + [H] (hydrogen atom),89.6
C-C,CC(=O)ON1C[CH]CC1=O + [CH2]c1ccccc1 (benzyl radical),76.6
C-O,C[C]=O (acetyl radical) + [O]N1CC(Cc2ccccc2)CC1=O,69.7
N-O,CC([O])=O + O=C1CC(Cc2ccccc2)C[N]1,59.7

## CC(=O)ON1CC(F)CC1=O

bond,radicals formed,enthalpy of homolysis (kcal/mol)
C-F,CC(=O)ON1C[CH]CC1=O + [F] (fluorine atom),112.4
C-H,CC(=O)ON1C[C](F)CC1=O + [H] (hydrogen atom),100.6
C-H,[CH2]C(=O)ON1CC(F)CC1=O + [H] (hydrogen atom),99.1
C-H,CC(=O)ON1CC(F)[CH]C1=O + [H] (hydrogen atom),98.2
C-C,[CH3] (methyl radical) + O=[C]ON1CC(F)CC1=O,96.8
C-H,CC(=O)ON1[CH]C(F)CC1=O + [H] (hydrogen atom),94.7
C-O,C[C]=O (acetyl radical) + [O]N1CC(F)CC1=O,70.7
N-O,CC([O])=O + O=C1CC(F)C[N]1,59.9

## CC(=O)ON1CC(S)CC1=O

bond,radicals formed,enthalpy of homolysis (kcal/mol)
C-H,[CH2]C(=O)ON1CC(S)CC1=O + [H] (hydrogen atom),99.3
C-C,[CH3] (methyl radical) + O=[C]ON1CC(S)CC1=O,95.8
C-H,CC(=O)ON1CC(S)[CH]C1=O + [H] (hydrogen atom),94.1
C-H,CC(=O)ON1C[C](S)CC1=O + [H] (hydrogen atom),92.3
C-H,CC(=O)ON1[CH]C(S)CC1=O + [H] (hydrogen atom),92.2
S-H,CC(=O)ON1CC([S])CC1=O + [H] (hydrogen atom),86.7
C-S,CC(=O)ON1C[CH]CC1=O + [SH] (sulfanyl radical),71.7
C-O,C[C]=O (acetyl radical) + [O]N1CC(S)CC1=O,69.8
N-O,CC([O])=O + O=C1CC(S)C[N]1,59.1